# Bonds broken and formed (calculated, isolated molecules, 298.15 K, bond dissociation enthalpies in kJ/mol, ±2 kJ/mol)

O=Cc1c[nH]c(C(=O)O)n1 + F -> O=C(O)F + O=Cc1c[nH]cn1; broken C-C in O=Cc1c[nH]c(C(=O)O)n1 468.4, F-H in F 570.3; formed C-F in O=C(O)F 508.9, C-H in O=Cc1c[nH]cn1 490.4; ΔH 1038.7 - 999.3 = 39.4 kJ/mol